# Calculated tautomeric equilibria (gas phase, 298.15 K, ±1.5 kJ/mol)

tautomer A: tautomer B; ΔH (A to B) (kJ/mol); ΔG (A to B) (kJ/mol); B at equilibrium (%)
- NC#CCCC(=O)O: NC#CCC=C(O)O; 113; 112; <1